Conformers, computed (isolated molecules, atoms numbered as in the SMILES, hydrogens last, machine-learned potential, ±0.004 eV)

CN(CCl)[C@H]1C[C@H]2O[C@H](OC(=O)c3ncn[nH]3)C[C@]2(C)N1:

conformer: shape, energy above the lowest (eV)
1: C1-N2-C3-Cl4 -67°; C1-N2-C5-C6 -176°; O8-C9-O10-C11 81°; C9-O10-C11-O12 4°; O10-C11-C13-N14 1°, 0.000
2: C1-N2-C3-Cl4 -67°; C1-N2-C5-C6 -176°; O8-C9-O10-C11 164°; C9-O10-C11-O12 1°; O10-C11-C13-N14 -3°, 0.042
3: C1-N2-C3-Cl4 -67°; C1-N2-C5-C6 -176°; O8-C9-O10-C11 165°; C9-O10-C11-O12 4°; O10-C11-C13-N14 -176°, 0.095
4: C1-N2-C3-Cl4 -67°; C1-N2-C5-C6 -176°; O8-C9-O10-C11 -61°; C9-O10-C11-O12 -3°; O10-C11-C13-N14 2°, 0.103
5: C1-N2-C3-Cl4 -70°; C1-N2-C5-C6 -76°; O8-C9-O10-C11 163°; C9-O10-C11-O12 1°; O10-C11-C13-N14 -2°, 0.132

CN(CCl)[C@H]1C[C@H]2O[C@@H](OC(=O)c3ncn[nH]3)C[C@]2(C)N1:

1: C1-N2-C3-Cl4 -65°; C1-N2-C5-C6 -62°; O8-C9-O10-C11 -80°; C9-O10-C11-O12 -3°; O10-C11-C13-N14 -1°, 0.000
2: C1-N2-C3-Cl4 68°; C1-N2-C5-C6 -51°; O8-C9-O10-C11 -79°; C9-O10-C11-O12 -5°; O10-C11-C13-N14 -1°, 0.014
3: C1-N2-C3-Cl4 -65°; C1-N2-C5-C6 -62°; O8-C9-O10-C11 -159°; C9-O10-C11-O12 0°; O10-C11-C13-N14 3°, 0.033
4: C1-N2-C3-Cl4 64°; C1-N2-C5-C6 53°; O8-C9-O10-C11 -160°; C9-O10-C11-O12 -2°; O10-C11-C13-N14 3°, 0.073
5: C1-N2-C3-Cl4 -66°; C1-N2-C5-C6 173°; O8-C9-O10-C11 -162°; C9-O10-C11-O12 -4°; O10-C11-C13-N14 177°, 0.087

CN(CCl)[C@H]1C[C@H]2O[C@@H](OC(=O)c3ncn[nH]3)C[C@@]2(C)N1:

1: C1-N2-C3-Cl4 62°; C1-N2-C5-C6 56°; O8-C9-O10-C11 -156°; C9-O10-C11-O12 6°; O10-C11-C13-N14 -171°; hydrogen bond N17-H···N2 2.03 Å, 0.000
2: C1-N2-C3-Cl4 69°; C1-N2-C5-C6 -48°; O8-C9-O10-C11 -161°; C9-O10-C11-O12 -2°; O10-C11-C13-N14 2°, 0.018
3: C1-N2-C3-Cl4 -76°; C1-N2-C5-C6 56°; O8-C9-O10-C11 -84°; C9-O10-C11-O12 -15°; O10-C11-C13-N14 167°; hydrogen bond N17-H···N2 2.00 Å, 0.133
4: C1-N2-C3-Cl4 -79°; C1-N2-C5-C6 162°; O8-C9-O10-C11 -164°; C9-O10-C11-O12 0°; O10-C11-C13-N14 1°, 0.208
5: C1-N2-C3-Cl4 -93°; C1-N2-C5-C6 158°; O8-C9-O10-C11 -84°; C9-O10-C11-O12 -6°; O10-C11-C13-N14 -1°, 0.222

CN(CCl)CC[C@H](c1nnsn1)[Si](C)(C)CS(N)(=O)=O:

1: C1-N2-C3-Cl4 67°; C1-N2-C5-C6 78°; N2-C5-C6-C7 61°; C5-C6-C7-C8 -71°; C6-C7-C8-N9 128°, 0.000
2: C1-N2-C3-Cl4 -69°; C1-N2-C5-C6 -176°; N2-C5-C6-C7 170°; C5-C6-C7-C8 -68°; C6-C7-C8-N9 161°, 0.013
3: C1-N2-C3-Cl4 68°; C1-N2-C5-C6 171°; N2-C5-C6-C7 -54°; C5-C6-C7-C8 -61°; C6-C7-C8-N9 144°, 0.046
4: C1-N2-C3-Cl4 67°; C1-N2-C5-C6 -61°; N2-C5-C6-C7 175°; C5-C6-C7-C8 -65°; C6-C7-C8-N9 -46°, 0.049
5: C1-N2-C3-Cl4 66°; C1-N2-C5-C6 74°; N2-C5-C6-C7 -180°; C5-C6-C7-C8 -62°; C6-C7-C8-N9 -29°, 0.079

CN(CCl)c1c(CP(C)C)cnnc1S:

1: C1-N2-C3-Cl4 -71°; C1-N2-C5-C6 50°; C5-C6-C7-P8 -93°; C6-C7-P8-C9 -174°; N13-C14-S15-H30 2°, 0.000
2: C1-N2-C3-Cl4 70°; C1-N2-C5-C6 -50°; C5-C6-C7-P8 -142°; C6-C7-P8-C9 65°; N13-C14-S15-H30 -3°, 0.048
3: C1-N2-C3-Cl4 -70°; C1-N2-C5-C6 -132°; C5-C6-C7-P8 -96°; C6-C7-P8-C9 -174°; N13-C14-S15-H30 3°, 0.105
4: C1-N2-C3-Cl4 71°; C1-N2-C5-C6 133°; C5-C6-C7-P8 -106°; C6-C7-P8-C9 71°; N13-C14-S15-H30 -2°, 0.130
5: C1-N2-C3-Cl4 78°; C1-N2-C5-C6 -86°; C5-C6-C7-P8 -98°; C6-C7-P8-C9 43°; N13-C14-S15-H30 2°, 0.160

CN(CCl)c1cc(O[C@]2(N(C)C)S[C@H]2C=O)cnc1OC(F)(F)F:

1: C1-N2-C3-Cl4 69°; C1-N2-C5-C6 -20°; C6-C7-O8-C9 -118°; C7-O8-C9-N10 61°; O8-C9-N10-C11 -81°, 0.000
2: C1-N2-C3-Cl4 -64°; C1-N2-C5-C6 123°; C6-C7-O8-C9 7°; C7-O8-C9-N10 -80°; O8-C9-N10-C11 -63°, 0.007
3: C1-N2-C3-Cl4 64°; C1-N2-C5-C6 -121°; C6-C7-O8-C9 -121°; C7-O8-C9-N10 62°; O8-C9-N10-C11 53°, 0.047
4: C1-N2-C3-Cl4 -71°; C1-N2-C5-C6 -142°; C6-C7-O8-C9 93°; C7-O8-C9-N10 -176°; O8-C9-N10-C11 -66°, 0.124
5: C1-N2-C3-Cl4 -81°; C1-N2-C5-C6 -17°; C6-C7-O8-C9 -173°; C7-O8-C9-N10 65°; O8-C9-N10-C11 -149°, 0.304